# Conformers, computed (isolated molecules, atoms numbered as in the SMILES, hydrogens last, from a machine-learned potential, ±0.1 kcal/mol)

## CS[C@@H]1NC(=O)[C@H]1C(F)(F)F

| conformer | shape | energy above the lowest (kcal/mol) |
| --- | --- | --- |
| 1 | C1-S2-C3-N4 -174°; C5-C7-C8-F9 47° | 0.00 |
| 2 | C1-S2-C3-N4 -77°; C5-C7-C8-F9 47° | 0.48 |

## C=C[C@@H](O)O/C=C/C(=O)O

| conformer | shape | energy above the lowest (kcal/mol) |
| --- | --- | --- |
| 1 | C1-C2-C3-O4 18°; C2-C3-O4-H15 51°; C2-C3-O5-C6 171°; C3-O5-C6-C7 176°; C6-C7-C8-O9 -1° | 0.00 |
| 2 | C1-C2-C3-O4 -124°; C2-C3-O4-H15 50°; C2-C3-O5-C6 172°; C3-O5-C6-C7 177°; C6-C7-C8-O9 -1° | 0.21 |
| 3 | C1-C2-C3-O4 17°; C2-C3-O4-H15 51°; C2-C3-O5-C6 171°; C3-O5-C6-C7 177°; C6-C7-C8-O9 179° | 0.28 |
| 4 | C1-C2-C3-O4 8°; C2-C3-O4-H15 -172°; C2-C3-O5-C6 -61°; C3-O5-C6-C7 179°; C6-C7-C8-O9 0° | 0.53 |
| 5 | C1-C2-C3-O4 110°; C2-C3-O4-H15 48°; C2-C3-O5-C6 167°; C3-O5-C6-C7 6°; C6-C7-C8-O9 0° | 0.57 |

## C=C[C@@H](O)O/C=C\C(=O)O

| conformer | shape | energy above the lowest (kcal/mol) |
| --- | --- | --- |
| 1 | C1-C2-C3-O4 11°; C2-C3-O4-H15 -152°; C2-C3-O5-C6 161°; C3-O5-C6-C7 4°; C6-C7-C8-O9 9°; hydrogen bond O4-H···O9 1.77 Å | 0.00 |
| 2 | C1-C2-C3-O4 -130°; C2-C3-O4-H15 -152°; C2-C3-O5-C6 157°; C3-O5-C6-C7 8°; C6-C7-C8-O9 8°; hydrogen bond O4-H···O9 1.79 Å | 0.78 |
| 3 | C1-C2-C3-O4 -122°; C2-C3-O4-H15 49°; C2-C3-O5-C6 174°; C3-O5-C6-C7 -179°; C6-C7-C8-O9 1° | 0.82 |
| 4 | C1-C2-C3-O4 -122°; C2-C3-O4-H15 49°; C2-C3-O5-C6 172°; C3-O5-C6-C7 -179°; C6-C7-C8-O9 180° | 1.59 |
| 5 | C1-C2-C3-O4 18°; C2-C3-O4-H15 50°; C2-C3-O5-C6 172°; C3-O5-C6-C7 -177°; C6-C7-C8-O9 179° | 2.01 |

## CC(C)(C)[C@@]1(CO)CCCNC1

| conformer | shape | energy above the lowest (kcal/mol) |
| --- | --- | --- |
| 1 | C1-C2-C5-C6 45°; C2-C5-C6-O7 171°; C5-C6-O7-H24 47°; C2 on C5 equatorial; C6 on C5 axial; hydrogen bond O7-H···N11 1.96 Å | 0.00 |
| 2 | C1-C2-C5-C6 -160°; C2-C5-C6-O7 -57°; C5-C6-O7-H24 -158°; C2 on C5 equatorial; C6 on C5 axial | 2.17 |
| 3 | C1-C2-C5-C6 -168°; C2-C5-C6-O7 -175°; C5-C6-O7-H24 21°; hydrogen bond O7-H···N11 1.87 Å | 2.64 |
| 4 | C1-C2-C5-C6 161°; C2-C5-C6-O7 64°; C5-C6-O7-H24 172°; C2 on C5 equatorial; C6 on C5 axial | 3.58 |
| 5 | C1-C2-C5-C6 -74°; C2-C5-C6-O7 173°; C5-C6-O7-H24 180°; C2 on C5 equatorial; C6 on C5 axial; hydrogen bond N11-H···O7 2.25 Å | 4.69 |

## CC(=O)N(C(=O)OC(=O)O)C(=O)[C@@]1(O)[C@H](C#N)NCN1C#N

| conformer | shape | energy above the lowest (kcal/mol) |
| --- | --- | --- |
| 1 | C1-C2-N4-C5 -3°; C2-N4-C5-O6 -9°; N4-C5-O7-C8 156°; C5-O7-C8-O9 -16°; O7-C8-O10-H26 2°; hydrogen bond O10-H···N22 1.86 Å | 0.00 |
| 2 | C1-C2-N4-C5 -8°; C2-N4-C5-O6 2°; N4-C5-O7-C8 158°; C5-O7-C8-O9 -26°; O7-C8-O10-H26 177°; hydrogen bond O14-H···O3 1.87 Å | 1.84 |
| 3 | C1-C2-N4-C5 -4°; C2-N4-C5-O6 -5°; N4-C5-O7-C8 -152°; C5-O7-C8-O9 13°; O7-C8-O10-H26 -174°; hydrogen bond O14-H···O3 1.94 Å | 1.84 |
| 4 | C1-C2-N4-C5 18°; C2-N4-C5-O6 11°; N4-C5-O7-C8 -150°; C5-O7-C8-O9 24°; O7-C8-O10-H26 -177°; hydrogen bond N18-H···O3 2.28 Å | 2.14 |
| 5 | C1-C2-N4-C5 -169°; C2-N4-C5-O6 -122°; N4-C5-O7-C8 150°; C5-O7-C8-O9 -24°; O7-C8-O10-H26 176° | 3.88 |

## CO[C@@](O)(C[S@](C)=O)OC(C)=O

| conformer | shape | energy above the lowest (kcal/mol) |
| --- | --- | --- |
| 1 | C1-O2-C3-O4 56°; O2-C3-O4-H16 -171°; O2-C3-C5-S6 70°; C3-C5-S6-C7 -169°; O2-C3-O9-C10 177°; hydrogen bond O4-H···O12 1.90 Å | 0.00 |
| 2 | C1-O2-C3-O4 49°; O2-C3-O4-H16 165°; O2-C3-C5-S6 170°; C3-C5-S6-C7 165°; O2-C3-O9-C10 -63°; hydrogen bond O4-H···O8 1.86 Å | 0.78 |
| 3 | C1-O2-C3-O4 50°; O2-C3-O4-H16 84°; O2-C3-C5-S6 -73°; C3-C5-S6-C7 75°; O2-C3-O9-C10 180°; hydrogen bond O4-H···O8 1.74 Å | 1.39 |
| 4 | C1-O2-C3-O4 52°; O2-C3-O4-H16 -172°; O2-C3-C5-S6 -51°; C3-C5-S6-C7 -71°; O2-C3-O9-C10 170°; hydrogen bond O4-H···O12 1.88 Å | 3.35 |